Calculated vibrations (isolated molecules, harmonic):

**CC[C@]1(S)SCCCC[C@H](CCO)[C@@H]1C(C)=O, C13H24O2S2**

Vibrational wavenumbers, cm⁻¹: 40, 61, 68, 87, 102, 112, 137, 152, 156, 173, 178, 196, 197, 229, 235, 250, 271, 281, 296, 312, 327, 333, 338, 363, 383, 416, 441, 480, 493, 529, 577, 599, 678, 720, 732, 754, 807, 820, 831, 871, 885, 889, 903, 944, 956, 974, 1002, 1004, 1022, 1033, 1042, 1069, 1098, 1111, 1117, 1122, 1139, 1146, 1153, 1175, 1200, 1222, 1235, 1254, 1275, 1284, 1301, 1316, 1325, 1336, 1342, 1368, 1370, 1379, 1382, 1392, 1400, 1402, 1418, 1425, 1456, 1472, 1476, 1480, 1483, 1484, 1500, 1501, 1504, 1505, 1514, 1527, 1760, 2668, 2970, 2997, 3008, 3018, 3037, 3038, 3049, 3050, 3054, 3060, 3060, 3065, 3072, 3078, 3102, 3109, 3110, 3113, 3115, 3122, 3138, 3160, 3855
Zero-point energy: 933.9 kJ/mol
Entropy at 298.15 K (vibrations below 60 cm^-1 counted as 60): 597.8 J/(mol K)
Rotational constants (GHz): 0.447, 0.335, 0.274

**CC[C@]1(S)SCCCC[C@@H](CCO)[C@H]1C(C)=O, C13H24O2S2**

Vibrational wavenumbers, cm⁻¹: 36, 54, 68, 80, 83, 114, 143, 159, 162, 172, 178, 191, 204, 231, 239, 246, 250, 274, 285, 311, 316, 334, 344, 345, 386, 414, 436, 453, 501, 525, 579, 655, 665, 691, 737, 785, 795, 817, 844, 853, 876, 888, 902, 951, 958, 970, 994, 1005, 1020, 1050, 1059, 1062, 1095, 1102, 1107, 1124, 1128, 1151, 1164, 1174, 1185, 1202, 1236, 1259, 1265, 1292, 1299, 1308, 1322, 1330, 1336, 1358, 1364, 1382, 1390, 1393, 1397, 1405, 1418, 1428, 1454, 1465, 1473, 1478, 1484, 1485, 1488, 1502, 1506, 1506, 1515, 1531, 1766, 2696, 3012, 3017, 3020, 3023, 3029, 3037, 3043, 3052, 3052, 3055, 3058, 3064, 3066, 3073, 3080, 3095, 3109, 3114, 3118, 3118, 3125, 3160, 3857
Zero-point energy: 933.2 kJ/mol
Entropy at 298.15 K (vibrations below 60 cm^-1 counted as 60): 600.4 J/(mol K)
Rotational constants (GHz): 0.456, 0.331, 0.289

**CC[C@]1(S)SCCCC[C@@H](CCO)[C@@H]1C(C)=O, C13H24O2S2**

Vibrational wavenumbers, cm⁻¹: 50, 56, 76, 92, 102, 111, 141, 155, 161, 173, 185, 194, 209, 228, 235, 246, 254, 272, 294, 309, 319, 325, 344, 368, 387, 413, 464, 487, 507, 535, 550, 614, 670, 689, 724, 771, 812, 820, 827, 853, 862, 894, 924, 938, 958, 972, 995, 1003, 1019, 1043, 1048, 1068, 1084, 1094, 1111, 1124, 1131, 1141, 1157, 1170, 1190, 1212, 1236, 1253, 1270, 1282, 1295, 1309, 1318, 1332, 1350, 1357, 1369, 1371, 1382, 1390, 1397, 1403, 1410, 1418, 1456, 1472, 1473, 1481, 1484, 1486, 1491, 1499, 1504, 1506, 1514, 1528, 1761, 2651, 3001, 3018, 3028, 3035, 3038, 3039, 3047, 3048, 3052, 3054, 3066, 3073, 3077, 3087, 3091, 3100, 3103, 3113, 3113, 3120, 3135, 3158, 3852
Zero-point energy: 933.4 kJ/mol
Entropy at 298.15 K (vibrations below 60 cm^-1 counted as 60): 596.2 J/(mol K)
Rotational constants (GHz): 0.490, 0.322, 0.254

**C=Cc1ccc2ccc(SC)cc2n1, C12H11NS**

Vibrational wavenumbers, cm⁻¹: 51, 74, 92, 122, 140, 198, 229, 270, 284, 295, 360, 399, 414, 456, 474, 537, 551, 629, 631, 643, 726, 738, 756, 789, 791, 824, 859, 886, 943, 960, 965, 972, 977, 988, 995, 1013, 1080, 1096, 1146, 1168, 1213, 1223, 1276, 1315, 1331, 1354, 1365, 1419, 1442, 1446, 1476, 1479, 1494, 1540, 1590, 1641, 1654, 1682, 3047, 3138, 3151, 3156, 3169, 3174, 3178, 3192, 3199, 3220, 3256
Zero-point energy: 516.4 kJ/mol
Entropy at 298.15 K (vibrations below 60 cm^-1 counted as 60): 462.6 J/(mol K)
Rotational constants (GHz): 1.218, 0.360, 0.278

**COCOC(=O)NCC(=O)OC, C6H11NO5**

Vibrational wavenumbers, cm⁻¹: 29, 52, 71, 85, 104, 138, 153, 163, 208, 230, 248, 324, 356, 401, 412, 498, 556, 579, 619, 695, 724, 789, 882, 910, 959, 982, 1030, 1054, 1133, 1164, 1186, 1191, 1217, 1220, 1252, 1258, 1286, 1349, 1370, 1410, 1446, 1474, 1481, 1484, 1491, 1498, 1501, 1508, 1519, 1525, 1803, 1815, 3032, 3068, 3075, 3087, 3112, 3143, 3152, 3154, 3165, 3184, 3648
Zero-point energy: 488.4 kJ/mol
Entropy at 298.15 K (vibrations below 60 cm^-1 counted as 60): 479.8 J/(mol K)
Rotational constants (GHz): 1.297, 0.661, 0.523

**COC(=O)[C@H]1Cc2cccc(C)c2[C@H]1[Si](C)(C)C, C15H22O2Si**

Vibrational wavenumbers, cm⁻¹: 45, 57, 64, 66, 96, 97, 140, 150, 152, 161, 183, 193, 200, 210, 222, 227, 234, 242, 246, 258, 292, 324, 342, 389, 463, 500, 514, 532, 562, 589, 621, 672, 677, 688, 701, 705, 741, 755, 769, 781, 789, 806, 852, 865, 870, 872, 903, 913, 954, 963, 984, 1002, 1020, 1058, 1061, 1096, 1112, 1127, 1170, 1179, 1185, 1197, 1212, 1224, 1250, 1260, 1271, 1284, 1285, 1292, 1304, 1316, 1358, 1405, 1416, 1457, 1460, 1462, 1467, 1472, 1474, 1480, 1482, 1497, 1498, 1499, 1507, 1509, 1512, 1639, 1647, 1784, 3025, 3028, 3029, 3040, 3043, 3054, 3063, 3065, 3103, 3104, 3106, 3108, 3109, 3124, 3124, 3128, 3133, 3147, 3166, 3178, 3179, 3199
Zero-point energy: 884.1 kJ/mol
Entropy at 298.15 K (vibrations below 60 cm^-1 counted as 60): 607.3 J/(mol K)
Rotational constants (GHz): 0.600, 0.297, 0.250